Enthalpies of homolysis of OCc1cc(Br)ccc1Br (computed, isolated molecules, 298.15 K, ±2 kJ/mol)

bond  radicals formed                                enthalpy of homolysis (kJ/mol)
C-O   [OH] (hydroxyl radical) + [CH2]c1cc(Br)ccc1Br  342
C-C   [CH2]O + Brc1[c]cc(Br)cc1                      423
C-Br  OCc1c[c]ccc1Br + [Br] (bromine atom)           343
C-Br  OCc1[c]ccc(Br)c1 + [Br] (bromine atom)         345
O-H   [O]Cc1cc(Br)ccc1Br + [H] (hydrogen atom)       439
C-H   O[CH]c1cc(Br)ccc1Br + [H] (hydrogen atom)      346
C-H   OCc1[c]c(Br)ccc1Br + [H] (hydrogen atom)       477
C-H   OCc1cc(Br)[c]cc1Br + [H] (hydrogen atom)       479
C-H   OCc1cc(Br)c[c]c1Br + [H] (hydrogen atom)       477